Calculated proton affinities (isolated molecules, 298.15 K, ±0.02 eV):

C=Cc1nc(F)c[nH]1

ion formed,atom,proton affinity (eV)
C=Cc1[nH]cc(F)[nH+]1,N,9.493

OCc1cnccn1

ion formed,atom,proton affinity (eV)
OCc1cncc[nH+]1,N,9.400
OCc1c[nH+]ccn1,N,9.293

COCNC(=O)C(N)N

ion formed,atom,proton affinity (eV)
COCNC(=O)C(N)[NH3+],N,9.582
COCNC(=[OH+])C(N)N,O,9.418

c1nn[nH]c1C1CO1

ion formed,atom,proton affinity (eV)
c1[nH+]n[nH]c1C1CO1,N,9.390
c1n[nH+][nH]c1C1CO1,N,8.910